Enthalpies of isomers of C13H17NO (calculated, gas phase, 298.15 K, machine-learned potential, ±1 kJ/mol)

| isomer | ΔH relative to the lowest isomer listed (kJ/mol) |
| --- | --- |
| C=C[C@H](OC/C=C/N)c1ccc(C)cc1 | 3 |
| C=C[C@H](OC/C=C\N)c1ccc(C)cc1 | 0 |